Enthalpies of isomers, computed (isolated molecules, 298.15 K):

C8H16ClN (±0.2 kcal/mol):

| isomer | ΔH relative to the lowest isomer listed (kcal/mol) |
| --- | --- |
| C/N=C(/CCl)CC(C)(C)C | 0.0 |
| C/N=C(\CCl)CC(C)(C)C | 1.0 |

C10H15F3O (±0.2 kcal/mol):

| isomer | ΔH relative to the lowest isomer listed (kcal/mol) |
| --- | --- |
| CC(C)(C)[C@H]1CC[C@H](C(F)(F)F)C1=O | 0.0 |
| CC(C)(C)[C@H]1CC[C@@H](C(F)(F)F)C1=O | 0.4 |

C8H8BrN (±0.5 kcal/mol):

| isomer | ΔH relative to the lowest isomer listed (kcal/mol) |
| --- | --- |
| C=CCc1ncccc1Br | 0.0 |
| Brc1cncc(C2CC2)c1 | 6.6 |